**Electron affinities of radicals (calculated, gas phase, 298.15 K, ±0.6 kcal/mol)**

radical: anion, electron affinity (kcal/mol)
COCC=CC(=O)O[CH]C(=O)OC: COCC=CC(=O)O[CH-]C(=O)OC, 43.1
COc1ccc(C=CC(=O)O[CH]C(C)=O)cc1: COc1ccc(C=CC(=O)O[CH-]C(C)=O)cc1, 45.4
[CH2]C(=O)COC(=O)C=Cc1ccc(OC)cc1: [CH2-]C(=O)COC(=O)C=Cc1ccc(OC)cc1, 48.2
COCOC(=O)C=C[CH]C(=O)O: COCOC(=O)C=C[CH-]C(=O)O, 63.0
COCOC(=O)C=CCC([O])=O: COCOC(=O)C=CCC(=O)[O-], 89.0